A distorted molecule: calculated forces (eV/Å, ±0.009) and positions (Å); atoms in the order of the SMILES, hydrogens last

## C[C@H]1N[C@@H]1C1CCC1

Energy above the relaxed shape: 6.070 eV

21
forces, positions
C -5.903 6.897 -1.866 2.232 2.123 0.586
C -0.990 -5.391 -1.281 1.047 1.486 0.087
N 0.291 -0.284 0.189 1.170 0.447 -1.014
C 21.577 8.784 -1.405 0.640 -0.104 0.277
C -18.567 -8.388 0.217 -0.411 -0.620 0.522
C 0.511 6.908 -4.475 -0.812 -2.070 -0.120
C -1.881 -2.420 5.067 -2.163 -1.518 -0.487
C 1.712 7.005 -2.337 -1.761 -0.169 -0.235
H 7.586 -5.734 0.804 2.984 1.608 0.690
H -0.335 0.838 1.849 2.019 2.561 1.504
H -0.215 -0.953 0.388 2.500 3.011 -0.063
H -0.831 1.341 -0.656 0.104 1.940 0.101
H -2.131 1.093 0.696 2.182 0.100 -1.169
H -1.953 0.958 -1.408 1.573 -0.581 0.913
H 0.099 -0.165 2.639 -0.805 -0.622 1.474
H 0.466 -6.511 4.755 -0.711 -2.862 0.366
H 0.461 0.191 -0.736 -0.206 -2.204 -0.994
H -1.173 -0.758 -3.507 -2.693 -1.790 -1.293
H 1.019 0.622 -0.686 -2.905 -1.883 0.326
H 1.146 -2.598 -0.947 -2.398 0.738 0.268
H -0.889 -1.435 2.699 -1.394 0.373 -1.310